Proton affinities (computed, isolated molecules, 298.15 K, machine-learned potential, ±0.5 kcal/mol):

CCc1cnc(S(C)(=O)=O)nc1

ion formed,atom,proton affinity (kcal/mol)
CCc1cnc(S(C)(=O)=O)[nH+]c1,N,214.3
CCc1cnc(S(C)(=O)=[OH+])nc1,O,203.5

CCc1cnc(S)nc1

ion formed,atom,proton affinity (kcal/mol)
CCc1cnc(S)[nH+]c1,N,217.4
CCc1cnc([SH2+])nc1,S,187.0

CCc1cnc(SC)nc1

ion formed,atom,proton affinity (kcal/mol)
CCc1cnc(SC)[nH+]c1,N,222.2
CCc1cnc([SH+]C)nc1,S,199.1

CCc1cnc([N+](=O)[O-])nc1

ion formed,atom,proton affinity (kcal/mol)
CCc1cnc([N+](=O)[O-])[nH+]c1,N,205.6